**Geometry (calculated, gas phase, Å, at the energy minimum)**

C=CCCC(=O)/C=C/F, C7H9FO:

18
C7H9FO
O 1.2273 0.9122 -1.4676
C 0.3399 -1.9306 1.5966
H -2.0227 1.5447 -1.2896
C 0.8101 -0.9731 0.5476
H -0.8118 0.4405 0.8003
C -0.3388 -0.1386 0.0015
C -1.0093 1.6620 -1.6459
H -1.1304 -0.7752 -0.4065
H 1.5766 -0.3154 0.9566
H 1.2723 -1.5143 -0.2796
H 1.4377 -1.1635 3.2208
C -0.7247 2.5562 -2.5861
C 0.7260 -1.9000 2.8710
C 0.0785 0.8250 -1.0830
H 0.3473 -2.6087 3.5929
H -0.3764 -2.6829 1.2808
H 0.2627 2.7295 -2.9871
F -1.6641 3.3321 -3.1228

Rotational constants (GHz): 6.152, 0.532, 0.503

C=C(/C=C\C(=O)O)c1ccncc1, C10H9NO2:

22
C10H9NO2
O 1.1733 1.6930 -0.7098
C 0.1937 -0.8916 -1.8920
H 1.2562 -2.8452 0.7091
C -1.3298 0.0469 0.6171
C 0.4487 -1.3135 -0.5055
H -0.0368 3.4004 -1.5922
H 0.7451 0.5338 3.7497
O -0.2930 2.6349 -2.1220
C 0.3997 1.5871 -1.6261
H -0.1480 0.4956 -3.4243
C 0.7023 -0.3385 1.7906
H -2.7690 1.1797 1.7347
C -0.0554 -0.5163 0.6365
H 0.0517 -1.7027 -2.5965
C -1.7790 0.7417 1.7325
H 1.7110 -0.7218 1.8497
C 0.1108 0.3526 -2.3847
N -1.0586 0.9169 2.8427
C 0.1634 0.3774 2.8504
H 1.4096 -3.0927 -1.1187
H -1.9688 -0.0550 -0.2492
C 1.0729 -2.4828 -0.2920

Rotational constants (GHz): 1.117, 0.727, 0.536

C[C@H](CCO)c1c[nH]nn1, C6H11N3O:

21
C6H11N3O
C -1.5914 -0.3016 -1.4487
C 1.0399 0.1326 2.2005
H 0.9336 1.4004 -0.2018
H -1.3668 -0.8231 -2.3594
N -2.8564 -0.0660 -1.0341
H 2.3465 -0.5046 0.6534
O -0.2402 -0.1029 2.7423
N -2.8818 0.6031 0.1196
C 1.3297 -0.1004 -1.6757
H 1.1295 -1.1570 -1.8625
H 1.2671 1.2055 2.1813
C -0.8063 0.2649 -0.4750
H 0.9556 0.4744 -2.5228
H -3.7244 -0.3234 -1.4684
H 2.4096 0.0271 -1.6283
H 1.7421 -0.3337 2.8906
N -1.6416 0.8083 0.4583
H 0.8861 -1.4764 0.7870
C 1.2653 -0.4518 0.8097
C 0.6854 0.3476 -0.3677
H -0.8815 0.3768 2.2016

Rotational constants (GHz): 1.851, 1.147, 0.759

CN1C[C@H]2CC[C@@H](S[C@H]3C[C@@H](Br)CN3)CC[C@@H]2[C@@H](Br)C1, C15H26Br2N2S:

46
C15H26Br2N2S
H 0.7967 -3.2498 -0.9648
H 2.0042 -0.5622 1.5095
H -0.8413 4.7624 -2.0578
H -0.8350 -0.1162 3.3256
H 1.8314 3.1685 -4.2632
C -0.1104 -0.9331 1.4811
H -1.7680 -3.0807 0.6180
H 2.4012 -1.2757 -0.6928
H -0.1969 0.1568 -1.2900
H 0.0734 5.3539 -4.2517
H -0.9173 2.0092 -3.0129
H -0.5098 -2.1027 -1.1394
C -0.8716 -3.2966 1.1966
H 1.6232 -1.4770 -2.2458
C 1.2967 3.6875 -3.4715
C 1.1656 0.9208 0.1836
N -0.6245 2.7050 -2.3320
H -2.9084 -2.7382 4.5855
C 1.0872 0.0248 1.4186
C 0.2340 -2.3016 0.8592
H -2.3917 -1.0603 4.7897
H -2.0361 4.0503 -3.1553
H -2.0217 -4.0455 2.8432
C 0.8442 2.7308 -2.3333
Br -0.6173 3.4046 -5.6032
H 0.4542 1.7422 0.2868
H 1.1516 -2.6520 1.3481
H -0.9627 -0.5038 0.9429
S 1.5668 1.1032 -2.5620
C 1.4351 -1.2216 -1.2004
C -2.0671 -2.0542 4.4863
C -0.9955 4.0197 -2.8464
H 2.1642 1.3628 0.1386
H 1.0652 0.6763 2.2960
C -0.0076 4.3084 -3.9748
C 0.8822 0.2031 -1.1332
C 0.4589 -2.2618 -0.6528
H -1.2691 -2.3828 5.1698
C -0.5251 -1.0887 2.9388
H 1.9512 4.4645 -3.0763
H 1.1701 3.1334 -1.3739
H -0.3299 -3.6951 3.2368
N -1.6254 -2.0193 3.1043
C -1.2094 -3.3401 2.6721
H 0.3533 -1.4110 3.5310
Br -0.3687 -5.1183 0.6716

Rotational constants (GHz): 0.388, 0.066, 0.061